## Calculated effects of one substituent (isolated molecules, 298.15 K, from a machine-learned potential, ±0.5 kcal/mol)

### Addition of methanol to the carbonyl group with CO

| substituent | molecule | product | reaction enthalpy (kcal/mol) |
| --- | --- | --- | --- |
| formyl | O=CC(C=O)Cc1ccco1 | COC(O)C(C=O)Cc1ccco1 | -15.0 |
| 2-furyl | O=CC(Cc1ccco1)c1ccco1 | COC(O)C(Cc1ccco1)c1ccco1 | -13.0 |
| H | O=CCCc1ccco1 | COC(O)CCc1ccco1 | -12.3 |
| methylthio | CSC(C=O)Cc1ccco1 | COC(O)C(Cc1ccco1)SC | -12.3 |
| allyl | C=CCC(C=O)Cc1ccco1 | C=CCC(Cc1ccco1)C(O)OC | -11.7 |
| silyl | O=CC([SiH3])Cc1ccco1 | COC(O)C([SiH3])Cc1ccco1 | -10.7 |
| isopropyl | CC(C)C(C=O)Cc1ccco1 | COC(O)C(Cc1ccco1)C(C)C | -10.4 |

### Bond dissociation enthalpy

| substituent | molecule | product | bond dissociation enthalpy (kcal/mol) |
| --- | --- | --- | --- |
| mercapto | C=CCOC(S)C=C | [CH2]C=C + C=CC([O])S | 69.4 |
| methoxy | C=CCOC(C=C)OC | [CH2]C=C + C=CC([O])OC | 70.7 |
| formyl | C=CCOC(C=C)C=O | [CH2]C=C + C=CC([O])C=O | 70.8 |
| phenoxy | C=CCOC(C=C)Oc1ccccc1 | [CH2]C=C + C=CC([O])Oc1ccccc1 | 71.5 |
| isopropyl | C=CCOC(C=C)C(C)C | [CH2]C=C + C=CC([O])C(C)C | 71.6 |
| vinyl | C=CCOC(C=C)C=C | [CH2]C=C + C=CC([O])C=C | 72.4 |
| bromo | C=CCOC(Br)C=C | [CH2]C=C + C=CC([O])Br | 72.8 |
| difluoromethyl | C=CCOC(C=C)C(F)F | [CH2]C=C + C=CC([O])C(F)F | 73.3 |

| substituent | molecule | product | bond dissociation enthalpy (kcal/mol) |
| --- | --- | --- | --- |
| H | NC(=O)c1ccccn1 | NC(=O)c1[c]cccn1 + [H] | 115.6 |
| ethyl | CCc1cccc(C(N)=O)n1 | CCc1cc[c]c(C(N)=O)n1 + [H] | 115.8 |
| tert-butyl | CC(C)(C)c1cccc(C(N)=O)n1 | CC(C)(C)c1cc[c]c(C(N)=O)n1 + [H] | 115.9 |
| phenyl | NC(=O)c1cccc(-c2ccccc2)n1 | NC(=O)c1[c]ccc(-c2ccccc2)n1 + [H] | 116.0 |
| cyclopropyl | NC(=O)c1cccc(C2CC2)n1 | NC(=O)c1[c]ccc(C2CC2)n1 + [H] | 116.0 |
| cyano | N#Cc1cccc(C(N)=O)n1 | N#Cc1cc[c]c(C(N)=O)n1 + [H] | 116.3 |
| methylthio | CSc1cccc(C(N)=O)n1 | CSc1cc[c]c(C(N)=O)n1 + [H] | 116.4 |
| dimethylamino | CN(C)c1cccc(C(N)=O)n1 | CN(C)c1cc[c]c(C(N)=O)n1 + [H] | 116.7 |